## Proton affinities (calculated, isolated molecules, 298.15 K, from a machine-learned potential, ±0.02 eV)

### O=[N+]([O-])c1ccc(CN=C=S)cc1

{"ion_formed": "O=[N+]([O-])c1ccc(C[NH+]=C=S)cc1", "atom": "N", "proton_affinity_ev": 8.221}
{"ion_formed": "O=[N+]([O-])c1ccc(CN=C=[SH+])cc1", "atom": "S", "proton_affinity_ev": 8.114}

### CS(=O)(=O)Cn1ncc2c(S)cnnc21

{"ion_formed": "CS(=O)(=O)Cn1ncc2c(S)cn[nH+]c21", "atom": "N", "proton_affinity_ev": 9.737}
{"ion_formed": "CS(=O)(=O)Cn1ncc2c(S)c[nH+]nc21", "atom": "N", "proton_affinity_ev": 9.607}
{"ion_formed": "CS(=O)(=O)Cn1[nH+]cc2c(S)cnnc21", "atom": "N", "proton_affinity_ev": 9.045}
{"ion_formed": "CS(=O)(=O)Cn1ncc2c([SH2+])cnnc21", "atom": "S", "proton_affinity_ev": 7.530}

### OCc1ccc2ccc(C(F)(F)F)nc2c1

{"ion_formed": "OCc1ccc2ccc(C(F)(F)F)[nH+]c2c1", "atom": "N", "proton_affinity_ev": 9.635}
{"ion_formed": "[OH2+]Cc1ccc2ccc(C(F)(F)F)nc2c1", "atom": "O", "proton_affinity_ev": 8.099}

### CN(C)CCCCC#N

{"ion_formed": "C[NH+](C)CCCCC#N", "atom": "N", "proton_affinity_ev": 10.096}
{"ion_formed": "CN(C)CCCCC#[NH+]", "atom": "N", "proton_affinity_ev": 8.509}

### NC(=O)c1nc2ccc(Cl)cc2[nH]1

{"ion_formed": "NC(=O)c1[nH]c2cc(Cl)ccc2[nH+]1", "atom": "N", "proton_affinity_ev": 9.329}
{"ion_formed": "NC(=[OH+])c1nc2ccc(Cl)cc2[nH]1", "atom": "O", "proton_affinity_ev": 8.876}

### NC(=O)c1ccccc1F

{"ion_formed": "NC(=[OH+])c1ccccc1F", "atom": "O", "proton_affinity_ev": 9.152}